A distorted molecule, calculated positions (Å) and forces (kJ/mol/Å, ±0.9). Atoms in the order of the SMILES, hydrogens last

# COCc1cc[nH]n1

Energy above the relaxed shape: 174.3 kJ/mol

atom x y z Fx Fy Fz
C1 -1.865 -1.303 0.496 -525.6 188.9 -16.7
O2 -2.027 -0.091 -0.257 81.1 9.0 -71.0
C3 -0.976 0.021 -1.234 60.5 129.6 236.6
C4 0.364 0.273 -0.478 -528.3 334.0 -38.0
C5 0.563 1.432 0.366 790.5 -633.6 -105.8
C6 2.013 1.222 0.779 -526.3 -91.1 -220.1
N7 2.308 0.045 0.192 262.3 -249.7 -48.9
N8 1.289 -0.570 -0.590 439.5 -20.9 138.0
H9 -1.017 -1.301 1.066 208.0 -9.2 147.2
H10 -2.878 -1.239 1.149 250.4 -72.9 -111.7
H11 -1.923 -2.086 -0.217 6.9 -117.5 -20.8
H12 -0.922 -0.834 -1.840 22.1 -143.6 -68.3
H13 -1.198 0.854 -1.883 -19.9 38.0 5.8
H14 0.056 2.205 0.604 -361.3 467.6 127.1
H15 2.638 1.767 1.431 63.2 26.4 34.1
H16 3.242 -0.494 0.207 -223.0 144.8 12.3